## Conformers (calculated, gas phase, atoms numbered as in the SMILES, hydrogens last, from a machine-learned potential, ±0.1 kcal/mol)

### NC(=O)[C@H]1CCO1

| conformer | shape | energy above the lowest (kcal/mol) |
| --- | --- | --- |
| 1 | H8-N1-C2-O3 3°; N1-C2-C4-C5 -107° | 0.00 |
| 2 | H8-N1-C2-O3 177°; N1-C2-C4-C5 -104° | 0.01 |

### COCNC(=O)Nc1ccncc1

| conformer | shape | energy above the lowest (kcal/mol) |
| --- | --- | --- |
| 1 | C1-O2-C3-N4 -67°; O2-C3-N4-C5 -73°; C3-N4-C5-O6 -158°; N4-C5-N7-C8 -179°; C5-N7-C8-C9 -172°; hydrogen bond N7-H···O2 2.08 Å | 0.00 |
| 2 | C1-O2-C3-N4 -71°; O2-C3-N4-C5 96°; C3-N4-C5-O6 9°; N4-C5-N7-C8 -178°; C5-N7-C8-C9 -4° | 1.30 |
| 3 | C1-O2-C3-N4 178°; O2-C3-N4-C5 -74°; C3-N4-C5-O6 -162°; N4-C5-N7-C8 -177°; C5-N7-C8-C9 -167°; hydrogen bond N7-H···O2 2.09 Å | 1.85 |
| 4 | C1-O2-C3-N4 71°; O2-C3-N4-C5 -96°; C3-N4-C5-O6 -6°; N4-C5-N7-C8 10°; C5-N7-C8-C9 -153° | 2.54 |
| 5 | C1-O2-C3-N4 -69°; O2-C3-N4-C5 -82°; C3-N4-C5-O6 -10°; N4-C5-N7-C8 177°; C5-N7-C8-C9 -176° | 3.59 |